Molecules relaxed and distorted: computed positions (Å); atoms in the order of the SMILES, hydrogens last

NCCC(CN)CN

0.529 eV higher:
atom x y z
N1 -0.079 0.555 -2.825
C2 -0.094 1.392 -1.641
C3 0.705 0.743 -0.435
C4 0.178 -0.579 -0.046
C5 -1.272 -0.613 0.358
N6 -1.510 0.411 1.410
C7 1.112 -1.278 0.935
N8 1.135 -0.484 2.187
H9 -0.716 -0.255 -2.691
H10 -0.523 1.068 -3.586
H11 -1.115 1.646 -1.268
H12 0.363 2.374 -1.830
H13 1.744 0.634 -0.815
H14 0.667 1.418 0.403
H15 0.247 -1.309 -0.942
H16 -1.534 -1.613 0.699
H17 -1.891 -0.373 -0.501
H18 -2.506 0.370 1.661
H19 -0.977 0.213 2.178
H20 0.718 -2.269 1.206
H21 2.083 -1.435 0.509
H22 1.635 0.376 2.052
H23 1.724 -1.052 2.905

Relaxed:
atom x y z
N1 -0.088 0.573 -2.806
C2 -0.098 1.402 -1.596
C3 0.699 0.751 -0.478
C4 0.179 -0.627 -0.069
C5 -1.287 -0.607 0.370
N6 -1.549 0.419 1.375
C7 1.093 -1.279 0.966
N8 1.156 -0.520 2.220
H9 -0.678 -0.240 -2.680
H10 -0.485 1.088 -3.579
H11 -1.105 1.631 -1.232
H12 0.371 2.353 -1.851
H13 1.738 0.649 -0.801
H14 0.670 1.422 0.382
H15 0.235 -1.280 -0.947
H16 -1.552 -1.620 0.701
H17 -1.915 -0.389 -0.497
H18 -2.521 0.396 1.653
H19 -0.984 0.226 2.193
H20 0.702 -2.270 1.206
H21 2.080 -1.422 0.509
H22 1.622 0.365 2.065
H23 1.718 -1.020 2.896

O=P(O)(O)O/C=C\Br

0.714 eV higher:
atom x y z
O1 0.261 -2.098 0.823
P2 0.730 -1.130 -0.169
O3 0.214 -1.377 -1.677
O4 2.250 -0.979 -0.432
O5 0.258 0.411 0.006
C6 -0.887 0.791 0.591
C7 -1.504 2.018 0.491
Br8 -0.515 3.364 -0.352
H9 0.017 -2.230 -1.830
H10 2.786 -1.043 0.475
H11 -1.383 -0.087 1.107
H12 -2.373 2.330 1.019

Relaxed:
atom x y z
O1 0.245 -2.010 0.797
P2 0.724 -1.078 -0.212
O3 0.220 -1.329 -1.681
O4 2.279 -0.971 -0.406
O5 0.327 0.439 0.023
C6 -0.891 0.741 0.579
C7 -1.392 1.968 0.532
Br8 -0.529 3.393 -0.317
H9 -0.003 -2.253 -1.825
H10 2.754 -1.031 0.428
H11 -1.398 -0.068 1.087
H12 -2.335 2.200 0.996

COc1ccc(CN(C)C(=O)CS)cc1

Relaxed:
atom x y z
C1 -4.022 -1.341 2.541
O2 -3.179 -1.908 1.559
C3 -1.969 -1.315 1.372
C4 -1.152 -1.899 0.399
C5 0.100 -1.375 0.137
C6 0.567 -0.255 0.836
C7 1.921 0.325 0.520
N8 1.955 0.994 -0.778
C9 1.221 2.241 -0.847
C10 2.355 0.269 -1.855
O11 2.775 -0.878 -1.758
C12 2.271 0.902 -3.228
S13 0.581 0.805 -3.891
C14 -0.255 0.315 1.795
C15 -1.521 -0.203 2.076
H16 -4.925 -1.942 2.544
H17 -3.558 -1.376 3.528
H18 -4.274 -0.307 2.297
H19 -1.520 -2.765 -0.130
H20 0.734 -1.832 -0.610
H21 2.679 -0.454 0.499
H22 2.194 1.062 1.277
H23 1.575 2.903 -0.056
H24 0.151 2.072 -0.711
H25 1.370 2.735 -1.800
H26 2.540 1.955 -3.240
H27 2.951 0.356 -3.872
H28 0.478 -0.524 -3.780
H29 0.089 1.182 2.348
H30 -2.132 0.265 2.832

11.543 eV higher:
atom x y z
C1 -3.928 -1.317 2.553
O2 -3.201 -1.760 1.499
C3 -1.980 -1.186 1.342
C4 -1.145 -1.816 0.425
C5 0.265 -1.324 0.087
C6 0.651 -0.263 0.856
C7 1.926 0.278 0.412
N8 2.097 0.878 -0.751
C9 1.119 2.164 -0.694
C10 2.396 0.220 -2.012
O11 2.638 -1.016 -1.790
C12 2.140 0.736 -3.226
S13 0.647 1.012 -3.954
C14 -0.115 0.407 1.889
C15 -1.448 -0.018 2.277
H16 -4.956 -2.069 2.637
H17 -3.613 -1.372 3.445
H18 -4.309 -0.301 2.152
H19 -1.500 -2.652 -0.303
H20 0.910 -1.856 -0.489
H21 2.931 -0.581 0.459
H22 2.067 0.911 1.370
H23 1.500 2.917 -0.079
H24 0.275 2.107 -0.659
H25 1.365 2.701 -2.001
H26 2.494 1.903 -3.257
H27 2.886 0.333 -3.963
H28 0.479 -0.462 -3.800
H29 0.330 1.173 2.342
H30 -2.119 0.281 2.728

COc1ccc([C@H]2C[C@H]2CF)cc1

0.168 eV higher:
atom x y z
C1 -4.099 1.514 -0.137
O2 -3.548 0.393 0.525
C3 -2.192 0.288 0.531
C4 -1.329 1.211 -0.053
C5 0.048 1.003 0.016
C6 0.583 -0.111 0.652
C7 2.057 -0.303 0.767
C8 2.672 -1.638 0.453
C9 2.939 -0.459 -0.447
C10 2.354 -0.478 -1.817
F11 2.254 0.821 -2.313
C12 -0.302 -1.029 1.225
C13 -1.672 -0.837 1.170
H14 -5.176 1.414 -0.049
H15 -3.819 1.526 -1.192
H16 -3.780 2.446 0.332
H17 -1.742 2.173 -0.612
H18 0.713 1.717 -0.452
H19 2.521 0.238 1.583
H20 3.477 -2.004 1.070
H21 2.005 -2.398 0.071
H22 3.922 -0.015 -0.385
H23 1.353 -0.907 -1.815
H24 2.986 -1.032 -2.511
H25 0.093 -1.905 1.723
H26 -2.357 -1.545 1.615

Relaxed:
atom x y z
C1 -4.099 1.514 -0.137
O2 -3.548 0.393 0.525
C3 -2.192 0.288 0.531
C4 -1.329 1.211 -0.053
C5 0.048 1.003 0.016
C6 0.583 -0.111 0.652
C7 2.057 -0.303 0.767
C8 2.672 -1.638 0.453
C9 2.939 -0.459 -0.447
C10 2.354 -0.478 -1.817
F11 2.254 0.821 -2.313
C12 -0.302 -1.029 1.225
C13 -1.672 -0.837 1.170
H14 -5.176 1.414 -0.049
H15 -3.819 1.526 -1.192
H16 -3.780 2.446 0.332
H17 -1.705 2.085 -0.561
H18 0.713 1.717 -0.452
H19 2.521 0.238 1.583
H20 3.477 -2.004 1.070
H21 2.005 -2.398 0.071
H22 3.922 -0.015 -0.385
H23 1.353 -0.907 -1.815
H24 2.986 -1.032 -2.511
H25 0.093 -1.905 1.723
H26 -2.357 -1.545 1.615

C=C(CO/C=C/N(C)C)NC(C)=O

1.340 eV higher:
atom x y z
C1 2.888 -1.251 0.112
C2 1.994 -0.765 -0.755
C3 1.866 0.711 -1.029
O4 0.508 1.121 -1.127
C5 -0.171 1.025 0.074
C6 -1.148 1.901 0.338
N7 -2.049 1.832 1.397
C8 -2.359 3.120 1.988
C9 -1.780 0.808 2.381
N10 1.099 -1.506 -1.534
C11 0.960 -2.869 -1.581
C12 -0.149 -3.348 -2.488
O13 1.823 -3.790 -0.852
H14 3.025 -2.306 0.264
H15 3.498 -0.547 0.658
H16 2.300 0.950 -1.998
H17 2.388 1.274 -0.252
H18 0.089 0.183 0.701
H19 -1.312 2.719 -0.352
H20 -1.524 3.523 2.576
H21 -3.225 3.017 2.640
H22 -2.602 3.831 1.202
H23 -1.750 -0.168 1.900
H24 -0.824 0.968 2.900
H25 -2.580 0.807 3.119
H26 0.405 -0.953 -2.008
H27 -0.553 -4.269 -2.081
H28 -0.944 -2.614 -2.602
H29 0.269 -3.562 -3.471

Relaxed:
atom x y z
C1 2.888 -1.251 0.112
C2 1.994 -0.765 -0.755
C3 1.866 0.711 -1.029
O4 0.508 1.121 -1.127
C5 -0.171 1.025 0.074
C6 -1.148 1.901 0.338
N7 -2.049 1.832 1.397
C8 -2.359 3.120 1.988
C9 -1.780 0.808 2.381
N10 1.099 -1.506 -1.534
C11 0.960 -2.869 -1.581
C12 -0.149 -3.348 -2.488
O13 1.680 -3.636 -0.973
H14 3.025 -2.306 0.264
H15 3.498 -0.547 0.658
H16 2.300 0.950 -1.998
H17 2.388 1.274 -0.252
H18 0.089 0.183 0.701
H19 -1.312 2.719 -0.352
H20 -1.524 3.523 2.576
H21 -3.225 3.017 2.640
H22 -2.602 3.831 1.202
H23 -1.750 -0.168 1.900
H24 -0.824 0.968 2.900
H25 -2.580 0.807 3.119
H26 0.405 -0.953 -2.008
H27 -0.553 -4.269 -2.081
H28 -0.944 -2.614 -2.602
H29 0.269 -3.562 -3.471

CN(C)CC(=O)/N=C\O

Relaxed:
atom x y z
C1 -0.339 -1.446 1.653
N2 0.494 -0.265 1.510
C3 1.848 -0.584 1.091
C4 -0.118 0.795 0.758
C5 -0.398 0.557 -0.713
O6 -0.121 -0.501 -1.275
N7 -0.995 1.655 -1.331
C8 -1.279 1.546 -2.585
O9 -1.075 0.515 -3.371
H10 0.115 -2.109 2.388
H11 -1.319 -1.150 2.027
H12 -0.473 -2.002 0.718
H13 2.296 -1.248 1.829
H14 2.438 0.331 1.059
H15 1.898 -1.069 0.111
H16 -1.074 1.070 1.211
H17 0.502 1.693 0.810
H18 -1.747 2.382 -3.094
H19 -0.649 -0.173 -2.795

0.468 eV higher:
atom x y z
C1 -0.339 -1.446 1.653
N2 0.494 -0.265 1.510
C3 1.848 -0.584 1.091
C4 -0.118 0.795 0.758
C5 -0.398 0.557 -0.713
O6 -0.121 -0.501 -1.275
N7 -0.995 1.655 -1.331
C8 -1.279 1.546 -2.585
O9 -1.024 0.432 -3.303
H10 0.115 -2.109 2.388
H11 -1.319 -1.150 2.027
H12 -0.473 -2.002 0.718
H13 2.296 -1.248 1.829
H14 2.438 0.331 1.059
H15 1.898 -1.069 0.111
H16 -1.074 1.070 1.211
H17 0.502 1.693 0.810
H18 -1.747 2.382 -3.094
H19 -0.649 -0.173 -2.795